**Enthalpies of homolysis (calculated, gas phase, 298.15 K, some bonds left out, ±3 kJ/mol)**

**O=C(O)N(c1ccc(F)cc1)C1CC1**

bond: radicals formed, enthalpy of homolysis (kJ/mol)
C-N: O=[C]O + Fc1ccc([N]C2CC2)cc1, 341
C-N: O=C(O)[N]c1ccc(F)cc1 + [CH]1CC1, 370
C-N: O=C(O)[N]C1CC1 + Fc1cc[c]cc1, 409
C-H: O=C(O)N([C]1CC1)c1ccc(F)cc1 + [H], 427
C-O: O=[C]N(c1ccc(F)cc1)C1CC1 + [OH], 446
O-H: [O]C(=O)N(c1ccc(F)cc1)C1CC1 + [H], 447
C-H: O=C(O)N(c1ccc(F)cc1)C1[CH]C1 + [H], 457
C-H: O=C(O)N(c1[c]cc(F)cc1)C1CC1 + [H], 474
C-H: O=C(O)N(c1c[c]c(F)cc1)C1CC1 + [H], 482
C-F: O=C(O)N(c1cc[c]cc1)C1CC1 + [F], 530

**O=C(O)N(c1ccc(F)cc1)c1ccco1**

C-N: O=[C]O + Fc1ccc([N]c2ccco2)cc1, 290
C-N: O=C(O)[N]c1ccco1 + Fc1cc[c]cc1, 336
C-N: O=C(O)[N]c1ccc(F)cc1 + [c]1ccco1, 416
C-O: O=[C]N(c1ccc(F)cc1)c1ccco1 + [OH], 449
C-H: O=C(O)N(c1[c]cc(F)cc1)c1ccco1 + [H], 474
C-H: O=C(O)N(c1c[c]c(F)cc1)c1ccco1 + [H], 483
C-H: O=C(O)N(c1ccc(F)cc1)c1cc[c]o1 + [H], 501
C-H: O=C(O)N(c1ccc(F)cc1)c1c[c]co1 + [H], 502
C-H: O=C(O)N(c1ccc(F)cc1)c1[c]cco1 + [H], 505
C-F: O=C(O)N(c1cc[c]cc1)c1ccco1 + [F], 530